Conformers of O=C1N[C@@H](CF)[C@H]1CF, calculated (isolated molecules, atoms numbered as in the SMILES, hydrogens last, ±0.4 kJ/mol):

conformer,shape,energy above the lowest (kJ/mol)
1,N3-C4-C5-F6 -67°; C4-C7-C8-F9 -69°,0.00
2,N3-C4-C5-F6 -75°; C4-C7-C8-F9 50°,2.46
3,N3-C4-C5-F6 173°; C4-C7-C8-F9 57°,3.93
4,N3-C4-C5-F6 -176°; C4-C7-C8-F9 -76°,9.39